**Computed enthalpies of isomers (gas phase, 298.15 K, ±2 kJ/mol)**

**C9H12N4O2**

| isomer | ΔH relative to the lowest isomer listed (kJ/mol) |
| --- | --- |
| N[C@H]1CCc2nnc(/C=N/OCO)cc21 | 275.8 |
| O=C(Nc1cccnc1)N[C@H]1NCCO1 | 0.0 |

**C8H10O2S**

| isomer | ΔH relative to the lowest isomer listed (kJ/mol) |
| --- | --- |
| CC1(c2cccs2)OCCO1 | 0.0 |
| CC#CCC(=O)/C=C(\O)SC | 98.4 |